Reaction enthalpies from bond strengths (computed, gas phase, 298.15 K, bond dissociation enthalpies in kcal/mol, ±0.5 kcal/mol)

CC(=O)CCOO + [H][H] -> CC(=O)CCO + O; broken O-O in CC(=O)CCOO 45.5, H-H in [H][H] 104.1; formed O-H in CC(=O)CCO 107.7, O-H in O 118.6; ΔH 149.6 - 226.3 = -76.7 kcal/mol

CC(C)COC(=O)NCc1ccccc1 + [H][H] -> O=C(O)NCc1ccccc1 + CC(C)C; broken O-C in CC(C)COC(=O)NCc1ccccc1 90.3, H-H in [H][H] 104.1; formed O-H in O=C(O)NCc1ccccc1 110.2, C-H in CC(C)C 101.8; ΔH 194.4 - 212.0 = -17.6 kcal/mol